# Bonds broken and formed, computed (isolated molecules, 298.15 K, bond dissociation enthalpies in kcal/mol, machine-learned potential, ±0.6 kcal/mol)

NC(=O)c1cccc2cc(CO)[nH]c12 + chlorine, ClCl -> NC(=O)c1cc(Cl)cc2cc(CO)[nH]c12 + hydrogen chloride, Cl: ΔH -28.9 kcal/mol
  broken: C-H in NC(=O)c1cccc2cc(CO)[nH]c12 113.3, Cl-Cl in chlorine, ClCl 57.8
  formed: C-Cl in NC(=O)c1cc(Cl)cc2cc(CO)[nH]c12 97.0, H-Cl in hydrogen chloride, Cl 103.0